## Electron affinities of radicals, calculated (isolated molecules, 298.15 K, ±2 kJ/mol)

radical,anion,electron affinity (kJ/mol)
C=C(C)C1=CC=C(Oc2ccccc2)[N]1,C=C(C)c1ccc(Oc2ccccc2)[n-]1,210.1
[O]c1cc2ccc(C=O)cc2o1,O=Cc1ccc2cc([O-])oc2c1,282.8